Bond lengths and angles of NCC(=O)/C=C\c1ccncc1 (computed, isolated molecules, atoms numbered as in the SMILES, hydrogens last)

{"bond": "N1-C2", "length_angstrom": 1.445}
{"bond": "C2-C3", "length_angstrom": 1.521}
{"bond": "C3=O4", "length_angstrom": 1.213}
{"bond": "C3-C5", "length_angstrom": 1.494}
{"bond": "C5=C6", "length_angstrom": 1.339}
{"bond": "C6-C7", "length_angstrom": 1.471}
{"bond": "C7:C8", "length_angstrom": 1.395}
{"bond": "C8:C9", "length_angstrom": 1.390}
{"bond": "C9:N10", "length_angstrom": 1.335}
{"bond": "N10:C11", "length_angstrom": 1.336}
{"bond": "C11:C12", "length_angstrom": 1.388}
{"bond": "C12:C7", "length_angstrom": 1.395}

{"angle": "N1-C2-C3", "value_degrees": 115.4}
{"angle": "C2-C3-O4", "value_degrees": 121.6}
{"angle": "C2-C3-C5", "value_degrees": 117.5}
{"angle": "O4-C3-C5", "value_degrees": 120.7}
{"angle": "C3-C5-C6", "value_degrees": 125.6}
{"angle": "C5-C6-C7", "value_degrees": 125.7}
{"angle": "C6-C7-C8", "value_degrees": 122.3}
{"angle": "C6-C7-C12", "value_degrees": 120.4}
{"angle": "C8-C7-C12", "value_degrees": 117.3}
{"angle": "C7-C8-C9", "value_degrees": 119.0}
{"angle": "C8-C9-N10", "value_degrees": 124.0}
{"angle": "C9-N10-C11", "value_degrees": 116.7}
{"angle": "N10-C11-C12", "value_degrees": 123.8}
{"angle": "C11-C12-C7", "value_degrees": 119.2}